# Bond dissociation enthalpy by substituent (computed, gas phase, 298.15 K, machine-learned potential, ±0.02 eV)

| substituent | molecule | product | bond dissociation enthalpy (eV) |
| --- | --- | --- | --- |
| methylsulfonyl | CS(=O)(=O)CC(N)CC1CC1 | CS(=O)(=O)C[CH]N + [CH2]C1CC1 | 3.310 |
| methylthio | CSCC(N)CC1CC1 | CSC[CH]N + [CH2]C1CC1 | 3.405 |
| fluoro | NC(CF)CC1CC1 | N[CH]CF + [CH2]C1CC1 | 3.426 |
| mercapto | NC(CS)CC1CC1 | N[CH]CS + [CH2]C1CC1 | 3.431 |
| vinyl | C=CCC(N)CC1CC1 | C=CC[CH]N + [CH2]C1CC1 | 3.446 |
| acetamido | CC(=O)NCC(N)CC1CC1 | CC(=O)NC[CH]N + [CH2]C1CC1 | 3.462 |
| isopropyl | CC(C)CC(N)CC1CC1 | CC(C)C[CH]N + [CH2]C1CC1 | 3.465 |
| carbamoyl | NC(=O)CC(N)CC1CC1 | N[CH]CC(N)=O + [CH2]C1CC1 | 3.498 |

| substituent | molecule | product | bond dissociation enthalpy (eV) |
| --- | --- | --- | --- |
| 4-(trifluoromethyl)phenyl | CC(C)CC(F)c1ccc(C(F)(F)F)cc1 | CC(C)C[C](F)c1ccc(C(F)(F)F)cc1 + [H] | 3.721 |
| acetyl | CC(=O)C(F)CC(C)C | CC(=O)[C](F)CC(C)C + [H] | 3.791 |
| methyl | CC(C)CC(C)F | C[C](F)CC(C)C + [H] | 4.238 |
| H | CC(C)CCF | CC(C)C[CH]F + [H] | 4.273 |
| difluoromethyl | CC(C)CC(F)C(F)F | CC(C)C[C](F)C(F)F + [H] | 4.288 |
| propargyl | C#CCC(F)CC(C)C | C#CC[C](F)CC(C)C + [H] | 4.294 |

| substituent | molecule | product | bond dissociation enthalpy (eV) |
| --- | --- | --- | --- |
| mercapto | O=C(NC(F)S)c1ccccc1 | O=[C]c1ccccc1 + [NH]C(F)S | 4.067 |
| bromo | O=C(NC(F)Br)c1ccccc1 | O=[C]c1ccccc1 + [NH]C(F)Br | 4.067 |
| methylthio | CSC(F)NC(=O)c1ccccc1 | CSC([NH])F + O=[C]c1ccccc1 | 4.106 |
| hydroxymethyl | O=C(NC(F)CO)c1ccccc1 | O=[C]c1ccccc1 + [NH]C(F)CO | 4.119 |
| cyclopropyl | O=C(NC(F)C1CC1)c1ccccc1 | O=[C]c1ccccc1 + [NH]C(F)C1CC1 | 4.171 |
| nitro | O=C(NC(F)[N+](=O)[O-])c1ccccc1 | O=[C]c1ccccc1 + [NH]C(F)[N+](=O)[O-] | 4.206 |
| acetamido | CC(=O)NC(F)NC(=O)c1ccccc1 | CC(=O)NC([NH])F + O=[C]c1ccccc1 | 4.240 |
| methoxy | COC(F)NC(=O)c1ccccc1 | COC([NH])F + O=[C]c1ccccc1 | 4.254 |